# Tautomeric equilibria, calculated (gas phase, 298.15 K, ±0.4 kcal/mol)

| tautomer A | tautomer B | ΔH (A to B) (kcal/mol) | ΔG (A to B) (kcal/mol) |
| --- | --- | --- | --- |
| C=C(O)OCSCF | CC(=O)OCSCF | -27.0 | -27.2 |
| C=C(O)OCSCN | CC(=O)OCSCN | -25.8 | -27.2 |
| C=C(O)OCSCS(C)(=O)=O | CC(=O)OCSCS(C)(=O)=O | -27.5 | -27.7 |